**Calculated conformers (gas phase, atoms numbered as in the SMILES, hydrogens last, ±0.4 kJ/mol)**

**O=S(=O)(c1cccnc1)c1nc2c(c3nscc13)CCCC2**

| conformer | shape | ΔE (kJ/mol) |
| --- | --- | --- |
| 1 | O1-S2-C4-C5 -24°; O1-S2-C10-N11 79° | 0.0 |
| 2 | O1-S2-C4-C5 28°; O1-S2-C10-N11 -65° | 0.1 |
| 3 | O1-S2-C4-C5 -152°; O1-S2-C10-N11 -72° | 0.5 |
| 4 | O1-S2-C4-C5 19°; O1-S2-C10-N11 -138° | 1.0 |
| 5 | O1-S2-C4-C5 -152°; O1-S2-C10-N11 -125° | 1.4 |

**O=S(=O)(c1cccs1)c1cccc2ncccc12**

| conformer | shape | ΔE (kJ/mol) |
| --- | --- | --- |
| 1 | O1-S2-C4-C5 -139°; O1-S2-C9-C10 -7° | 0.0 |
| 2 | O1-S2-C4-C5 27°; O1-S2-C9-C10 -11° | 0.9 |
| 3 | O1-S2-C4-C5 22°; O1-S2-C9-C10 -110° | 7.4 |